Calculated positions (Å) and forces (eV/Å, ±0.009), distorted molecules. Atoms in the order of the SMILES, hydrogens last

**O=[N+]([O-])[C@H](O)/C=C/c1ccncc1**

Energy above the relaxed shape: 7.28 eV

atom,x (Å),y (Å),z (Å),Fx (eV/Å),Fy (eV/Å),Fz (eV/Å)
O1,-1.49,3.65,-1.20,2.13,2.79,-1.64
N2,-2.13,2.81,-0.69,3.89,-3.44,-4.47
O3,-2.88,2.93,0.15,-5.01,0.32,5.66
C4,-1.84,1.34,-1.34,-8.05,0.95,0.66
O5,-3.09,0.61,-0.95,2.43,-0.12,-2.05
C6,-0.66,0.81,-0.90,5.64,-2.41,3.04
C7,-0.53,-0.35,-0.13,0.94,3.25,-1.69
C8,0.73,-0.98,0.42,0.54,22.93,-7.32
C9,2.05,-0.15,0.32,-4.05,-12.49,2.06
C10,3.05,-0.76,0.94,1.99,8.36,-3.35
N11,3.12,-1.93,1.26,-1.57,-10.20,3.89
C12,1.98,-2.61,1.31,-0.97,-1.93,-2.65
C13,0.66,-2.10,0.63,0.79,-23.57,8.31
H14,-2.19,1.55,-2.32,1.30,0.25,-1.49
H15,-3.19,0.90,-0.08,-0.72,0.41,2.37
H16,0.22,1.51,-1.00,-0.93,-1.17,-0.17
H17,-1.42,-0.89,0.07,-1.06,-0.76,0.07
H18,1.98,0.74,0.30,-0.78,11.86,-1.07
H19,3.97,-0.24,0.98,0.87,0.87,0.27
H20,2.07,-3.72,1.50,-0.15,1.35,0.17
H21,-0.31,-2.91,0.74,2.78,2.76,-0.62

**N#C/C=C\[C@H]1C[C@@H]1CN**

Energy above the relaxed shape: 0.27 eV

atom,x (Å),y (Å),z (Å),Fx (eV/Å),Fy (eV/Å),Fz (eV/Å)
N1,1.38,-0.88,3.41,0.14,-0.74,-1.47
C2,1.58,-1.32,2.34,0.11,0.80,1.12
C3,1.89,-1.76,1.01,-1.53,1.52,-0.38
C4,1.41,-1.11,-0.08,0.14,1.34,1.14
C5,0.66,0.19,-0.05,0.47,-1.81,2.52
C6,0.80,1.14,-1.15,0.87,0.93,-1.54
C7,-0.44,0.35,-1.03,-1.55,-0.61,-0.54
C8,-1.70,0.98,-0.55,-0.11,1.77,0.12
N9,-2.59,0.04,0.06,0.81,-1.03,0.87
H10,2.44,-2.63,0.90,0.87,-1.43,-0.06
H11,1.66,-1.46,-1.07,0.12,-0.39,-0.34
H12,0.47,0.62,0.95,0.23,-0.45,-0.80
H13,0.77,2.19,-0.93,-0.06,0.20,0.16
H14,1.48,0.89,-1.96,-0.03,-0.01,0.04
H15,-0.64,-0.46,-1.72,0.38,0.08,0.05
H16,-1.40,1.85,0.10,-0.18,-0.56,-0.17
H17,-2.24,1.45,-1.38,0.09,-0.08,-0.18
H18,-2.15,-0.35,0.91,-0.62,0.34,-0.69
H19,-3.46,0.47,0.32,-0.15,0.13,0.16

**N=CCCF**

Energy above the relaxed shape: 0.79 eV

atom,x (Å),y (Å),z (Å),Fx (eV/Å),Fy (eV/Å),Fz (eV/Å)
N1,1.26,-0.86,-0.91,1.72,-5.48,-0.19
C2,0.84,0.26,-0.75,1.98,4.85,-4.04
C3,-0.22,0.64,0.09,-3.83,2.48,1.27
C4,-0.82,-0.49,0.84,-2.43,0.52,-2.04
F5,-1.81,-0.07,1.68,-0.52,0.62,0.50
H6,2.02,-1.00,-1.59,-0.60,0.50,0.50
H7,1.29,1.08,-1.45,-0.84,-0.58,1.37
H8,-1.10,1.13,-0.51,1.85,-0.67,0.86
H9,0.13,1.41,0.80,-0.20,-0.16,-0.24
H10,-0.14,-0.98,1.38,2.88,-1.97,2.33
H11,-1.28,-1.21,0.17,-0.01,-0.12,-0.31

**CC(C)[C@H]1N[C@H]1C(F)F**

Energy above the relaxed shape: 8.30 eV

atom,x (Å),y (Å),z (Å),Fx (eV/Å),Fy (eV/Å),Fz (eV/Å)
C1,-1.41,0.40,1.63,-13.93,-2.59,6.52
C2,-0.36,0.17,0.99,14.96,-0.09,-11.07
C3,0.82,-0.66,1.52,-4.57,0.17,8.00
C4,-0.37,-0.53,-0.59,-7.20,-4.87,12.80
N5,-0.98,0.14,-1.58,-0.41,6.58,2.74
C6,0.30,-0.22,-1.67,6.96,-1.79,-9.20
C7,1.44,0.83,-1.71,-1.89,-8.27,-1.92
F8,2.51,0.27,-1.27,2.76,-1.06,2.81
F9,1.70,1.01,-2.94,0.67,1.36,-6.10
H10,-1.99,-0.75,1.90,1.23,2.99,-0.35
H11,-2.26,1.00,1.23,0.82,-0.47,-0.68
H12,-1.28,0.89,2.55,0.47,0.23,1.69
H13,0.09,1.24,0.88,-0.04,-1.32,-0.65
H14,0.36,-1.69,1.88,1.23,1.67,-0.96
H15,1.80,-0.73,1.23,1.87,0.12,-1.84
H16,0.96,-0.09,2.73,-0.15,-1.74,-3.03
H17,-0.91,-1.61,-0.19,2.01,2.24,-1.84
H18,-1.68,-0.10,-2.10,-4.58,-2.33,-3.83
H19,0.29,-1.11,-2.61,1.56,2.24,2.78
H20,1.23,1.69,-1.39,-1.77,6.93,4.16

**CC(C)/C(O)=C\C(=O)CBr**

Energy above the relaxed shape: 1.13 eV

atom,x (Å),y (Å),z (Å),Fx (eV/Å),Fy (eV/Å),Fz (eV/Å)
C1,-1.15,1.90,-0.66,0.20,1.73,0.45
C2,-0.06,0.95,-0.95,-5.24,-7.34,-1.98
C3,0.73,1.16,-2.18,1.37,1.45,-0.46
C4,0.63,0.44,0.21,1.09,1.04,0.77
O5,1.61,1.35,0.43,0.85,-0.03,0.85
C6,0.46,-0.61,1.04,-0.25,0.00,-0.25
C7,-0.58,-1.63,0.93,-0.08,-0.05,-0.04
O8,-1.52,-1.61,0.15,0.03,0.03,0.04
C9,-0.50,-2.77,1.93,0.03,0.00,-0.01
Br10,1.21,-3.69,1.84,0.00,0.00,0.00
H11,-1.75,2.15,-1.54,0.16,-0.14,-0.04
H12,-1.82,1.61,0.14,0.20,-0.20,-0.02
H13,-0.61,2.80,-0.36,-0.51,0.64,0.19
H14,-0.75,-0.11,-1.25,1.73,2.58,0.75
H15,1.28,2.07,-1.97,0.50,0.24,-0.65
H16,1.44,0.36,-2.40,-0.10,-0.04,0.21
H17,0.11,1.32,-3.06,-0.14,-0.04,0.23
H18,2.09,1.11,1.23,0.17,0.08,0.04
H19,1.15,-0.73,1.87,0.01,0.05,-0.08
H20,-1.27,-3.49,1.71,-0.02,-0.01,0.00
H21,-0.59,-2.40,2.95,0.00,0.00,0.00

**S=C(Cc1cccs1)OCS**

Energy above the relaxed shape: 0.68 eV

atom,x (Å),y (Å),z (Å),Fx (eV/Å),Fy (eV/Å),Fz (eV/Å)
S1,1.21,2.28,-0.92,0.02,0.00,-0.01
C2,0.25,1.56,0.18,-0.01,-0.02,-0.01
C3,0.75,0.66,1.29,-0.11,0.01,0.02
C4,0.60,-0.78,0.91,-0.26,-0.45,-0.04
C5,1.54,-1.58,0.33,-0.37,-0.52,-0.04
C6,1.06,-2.90,0.07,-2.39,-1.18,0.40
C7,-0.32,-3.16,0.43,7.05,8.80,0.49
S8,-0.89,-1.62,1.12,-0.22,-1.04,-0.25
O9,-1.08,1.62,0.22,0.00,-0.01,0.02
C10,-1.77,2.31,-0.82,-0.02,0.00,-0.01
S11,-1.99,1.33,-2.31,0.01,0.00,0.01
H12,1.80,0.88,1.46,0.02,-0.02,0.00
H13,0.18,0.89,2.20,0.01,0.00,-0.01
H14,2.54,-1.24,0.11,-0.01,-0.07,-0.02
H15,1.65,-3.68,-0.38,0.15,0.05,-0.03
H16,-0.85,-3.94,0.37,-3.86,-5.56,-0.50
H17,-1.24,3.23,-1.05,0.01,0.01,0.00
H18,-2.76,2.51,-0.42,0.01,-0.01,0.00
H19,-0.75,1.53,-2.77,0.00,0.00,-0.01

**O=C/C=C/C=C/B(O)O**

Energy above the relaxed shape: 0.52 eV

atom,x (Å),y (Å),z (Å),Fx (eV/Å),Fy (eV/Å),Fz (eV/Å)
O1,-0.18,3.79,-2.88,1.34,3.65,-1.47
C2,-0.55,2.76,-2.49,-0.75,-3.73,2.40
C3,0.06,2.01,-1.35,-0.01,-0.34,0.03
C4,-0.43,0.79,-0.95,1.38,2.37,-0.36
C5,0.17,0.06,0.12,-2.14,-3.08,0.37
C6,-0.37,-1.19,0.50,4.03,3.67,1.14
B7,0.31,-1.96,1.68,-2.02,-0.78,-1.16
O8,1.36,-1.48,2.32,1.73,1.12,0.74
O9,-0.28,-3.14,1.99,-1.20,0.65,-1.63
H10,-1.41,2.25,-2.91,-0.65,-0.31,-0.51
H11,0.93,2.52,-0.89,-0.50,-0.51,-0.12
H12,-1.28,0.42,-1.46,-0.58,-0.49,-0.27
H13,0.99,0.47,0.65,0.61,0.25,0.30
H14,-1.17,-1.53,-0.03,-2.19,-1.10,-1.33
H15,1.73,-2.00,3.03,-0.04,-0.06,0.03
H16,0.10,-3.63,2.67,1.00,-1.31,1.85

**O=C(/C=C/[C@H](O)c1ccc(Cl)cc1)B(O)O**

Energy above the relaxed shape: 2.19 eV

atom,x (Å),y (Å),z (Å),Fx (eV/Å),Fy (eV/Å),Fz (eV/Å)
O1,3.53,1.16,2.21,-2.59,0.67,-1.68
C2,2.46,1.36,1.53,1.97,-1.87,1.07
C3,2.10,0.35,0.51,0.39,1.08,0.52
C4,1.05,0.48,-0.29,-3.27,1.87,-0.40
C5,0.58,-0.50,-1.40,3.35,3.37,0.97
O6,0.55,0.17,-2.61,-2.46,-0.29,-1.04
C7,-0.63,-1.10,-1.04,-6.72,-3.12,1.11
C8,-0.75,-2.05,0.05,-3.14,2.08,-3.64
C9,-2.01,-2.64,0.36,1.56,4.16,-3.69
C10,-3.11,-2.20,-0.34,-0.88,-2.22,1.55
Cl11,-4.66,-2.92,0.04,0.07,0.12,0.08
C12,-3.06,-1.34,-1.39,-4.44,0.34,-1.02
C13,-1.93,-0.83,-1.76,7.82,2.93,-0.29
B14,1.58,2.64,1.91,5.87,-0.83,2.94
O15,2.23,3.36,2.90,-2.17,0.93,-0.50
O16,0.59,3.09,1.28,-3.81,1.16,-1.95
H17,2.79,-0.44,0.41,0.66,-0.93,-0.09
H18,0.32,1.40,-0.13,1.67,-2.02,-0.46
H19,1.37,-1.17,-1.44,1.52,-2.04,-0.02
H20,1.31,0.67,-2.81,1.42,0.62,0.16
H21,0.09,-2.32,0.53,2.89,-1.04,1.96
H22,-2.06,-3.28,1.10,-0.49,-3.08,3.38
H23,-3.97,-0.98,-1.94,0.80,-0.79,0.89
H24,-1.80,-0.04,-2.52,-0.50,-0.75,0.18
H25,3.02,2.99,3.27,0.69,-0.86,0.01
H26,0.22,3.86,1.70,-0.22,0.51,0.00